**Geometry (calculated, gas phase, Å, at the energy minimum)**

NN[C@@H]1CC[C@@](/C=N/c2ccnnn2)(NO)C[C@@H](C(F)(F)F)C1, C12H18F3N7O

41
NN[C@@H]1CC[C@@](/C=N/c2ccnnn2)(NO)C[C@@H](C(F)(F)F)C1 C12H18F3N7O
H 0.68 -1.87 -0.71
H 1.58 -2.74 1.78
N -2.53 -2.35 -3.84
H -3.45 -2.33 -2.10
C 0.86 -0.81 -0.53
H -1.69 -2.91 -3.75
H 1.05 1.60 0.65
F 2.77 -0.07 -2.44
H -0.98 -2.29 -1.80
N 0.13 -1.54 1.68
C -2.16 -1.20 -0.33
H -1.89 -0.03 1.45
C 0.08 -0.42 0.74
C 0.65 0.84 1.33
N 0.75 3.37 2.37
C -0.92 -0.21 -2.34
H -2.15 -2.14 0.21
C 1.52 -0.31 -2.85
H 2.12 1.46 4.76
O 1.51 -1.81 1.98
C -1.41 -0.14 0.48
F 1.33 0.43 -3.95
N 1.91 4.70 3.86
N 0.63 1.04 2.58
H -2.37 -1.64 -4.53
N -2.83 -1.70 -2.60
H -0.86 -0.33 -3.42
H 1.92 -0.71 -0.32
C -1.66 -1.42 -1.77
H -1.50 0.83 -0.01
C 2.25 3.61 4.56
H 0.64 1.07 -1.57
H -0.22 -1.17 2.57
C 1.10 2.27 3.04
H 2.86 3.80 5.43
C 0.50 0.00 -1.78
N 1.16 4.56 2.78
F 1.47 -1.59 -3.23
C 1.86 2.34 4.20
H -3.19 -0.86 -0.41
H -1.53 0.67 -2.17

Rotational constants (GHz): 0.414, 0.129, 0.118

NN[C@@H]1CC[C@@](/C=N\c2ccnnn2)(NO)C[C@@H](C(F)(F)F)C1, C12H18F3N7O

41
NN[C@@H]1CC[C@@](/C=N\c2ccnnn2)(NO)C[C@@H](C(F)(F)F)C1 C12H18F3N7O
F 2.06 -0.49 1.95
C -0.55 -0.46 0.81
H -0.26 0.08 1.71
C 1.39 2.60 2.10
N -0.92 2.28 2.60
H -0.59 -2.40 -2.79
H -1.24 2.19 -1.31
N 1.18 -1.50 -3.24
O -3.38 -0.54 1.05
H 1.55 -2.43 -3.41
H 2.84 -1.19 -2.11
C 1.60 2.49 3.45
H -1.13 -1.32 1.14
F 2.85 -1.84 0.47
H 2.71 -0.26 -3.44
C 0.37 -2.09 -0.92
N -0.30 2.64 0.38
H 2.18 2.77 1.39
C -0.97 1.82 -0.32
H -2.69 0.42 -1.76
C -1.50 0.42 -0.01
C 0.06 2.46 1.70
C 1.71 -1.44 1.07
C 0.03 -1.62 -2.34
F 1.27 -2.49 1.79
H 1.19 -0.14 -0.45
N -0.63 2.21 3.89
C -1.89 -0.21 -1.36
N 2.19 -0.66 -2.67
N 0.60 2.30 4.33
H 1.21 -2.78 -0.99
C 0.69 -0.96 0.07
H 2.59 2.56 3.89
N -2.75 0.71 0.72
H -2.49 1.11 1.62
H -4.26 -0.42 0.69
H -1.16 -0.21 -3.39
H -2.33 -1.19 -1.17
H -0.04 0.50 -2.26
C -0.75 -0.31 -2.38
H -0.46 -2.66 -0.51

Rotational constants (GHz): 0.349, 0.221, 0.178

NN[C@@H]1CC[C@@H](C=O)CC[C@@H]1O, C8H16N2O2

28
NN[C@@H]1CC[C@@H](C=O)CC[C@@H]1O C8H16N2O2
C -0.86 1.36 0.25
H 2.05 -1.90 1.59
H -0.89 2.31 -1.68
H -1.08 2.37 0.62
C 0.19 0.78 1.19
H -0.37 -1.28 1.30
C -2.11 0.26 -2.52
H -0.22 -1.87 -2.14
H 1.43 -0.13 3.62
N 1.37 -1.07 3.24
H 1.65 -0.44 -0.83
H 2.08 0.97 1.36
H -2.37 1.16 -3.10
H -1.78 0.78 0.33
C 0.51 -0.70 0.99
H -0.20 0.89 2.21
H 1.29 -2.10 -0.41
H -0.07 0.31 -2.96
C -0.40 1.46 -1.20
N 1.66 -1.00 1.85
O 1.37 1.55 1.06
H 0.42 -1.39 3.39
H -1.23 -1.44 -0.80
C 0.86 -1.10 -0.44
H 0.67 1.69 -1.21
O -2.95 -0.57 -2.28
C -0.36 -1.12 -1.37
C -0.67 0.21 -2.05

Rotational constants (GHz): 1.771, 0.557, 0.497

NN[C@@H]1CC[C@H](C=O)CCCN1CO, C9H19N3O2

33
NN[C@@H]1CC[C@H](C=O)CCCN1CO C9H19N3O2
H 1.25 -0.84 1.35
H -2.34 1.08 -1.63
H -1.15 1.25 3.05
C 0.57 1.18 1.74
O 2.36 1.92 3.21
H -2.19 -1.12 -0.33
C -1.33 -0.63 0.12
C 1.21 2.00 2.84
C -1.79 0.25 1.28
C -0.71 0.57 2.31
H -0.44 -0.34 2.85
H -0.67 -1.42 0.47
N 0.89 -1.71 -1.31
N 0.23 -2.30 -2.43
H 1.88 -1.91 -1.35
H 0.26 1.92 0.99
H 2.52 0.33 1.62
H 0.83 -2.33 -3.25
H 0.87 0.15 -2.30
O -2.09 -0.59 -2.72
H 2.74 -0.07 -0.66
H 0.53 2.73 3.31
C 0.71 -0.26 -1.29
N -0.64 0.14 -0.93
H -2.61 -0.25 1.79
H -2.19 1.18 0.87
H 1.83 1.42 -0.62
C 1.56 0.19 1.12
H -0.94 1.13 -2.70
C -1.51 0.50 -2.02
H -1.38 -1.25 -2.82
H -0.02 -3.25 -2.19
C 1.77 0.35 -0.38

Rotational constants (GHz): 1.190, 0.428, 0.362